**Computed effects of one substituent (gas phase, 298.15 K, ±2 kJ/mol)**

Bond dissociation enthalpy

substituent: molecule, product, bond dissociation enthalpy (kJ/mol)
2-furyl: C#CCCOC(=N)Cc1ccco1, C#CCCO[C]=N + [CH2]c1ccco1, 331.6
isopropenyl: C#CCCOC(=N)CC(=C)C, C#CCCO[C]=N + [CH2]C(=C)C, 342.9
propynyl: C#CCCOC(=N)CC#CC, C#CCCO[C]=N + [CH2]C#CC, 349.7
acetamido: C#CCCOC(=N)CNC(C)=O, C#CCCO[C]=N + [CH2]NC(C)=O, 367.2
isopropyl: C#CCCOC(=N)CC(C)C, C#CCCO[C]=N + [CH2]C(C)C, 397.9
H: C#CCCOC(C)=N, C#CCCO[C]=N + [CH3], 399.0

dimethylamino: CN(C)c1ccc(CF)cc1, CN(C)c1[c]cc(CF)cc1 + [H], 461.7
H: fluoromethylbenzene (FCc1ccccc1), FCc1c[c]ccc1 + [H], 471.4
amino: Nc1ccc(CF)cc1, Nc1[c]cc(CF)cc1 + [H], 474.3
cyano: N#Cc1ccc(CF)cc1, N#Cc1[c]cc(CF)cc1 + [H], 479.3
fluoro: FCc1ccc(F)cc1, FCc1c[c]c(F)cc1 + [H], 482.1
nitro: O=[N+]([O-])c1ccc(CF)cc1, O=[N+]([O-])c1[c]cc(CF)cc1 + [H], 483.7

Esterification with methanol with CO

substituent: molecule, product, reaction enthalpy (kJ/mol)
trifluoromethoxy: O=C(O)N(OC(F)(F)F)c1ccco1, COC(=O)N(OC(F)(F)F)c1ccco1 + O, -21.9
4-fluorophenyl: O=C(O)N(c1ccc(F)cc1)c1ccco1, COC(=O)N(c1ccc(F)cc1)c1ccco1 + O, -19.6
2-oxopropyl: CC(=O)CN(C(=O)O)c1ccco1, COC(=O)N(CC(C)=O)c1ccco1 + O, -19.5
H: O=C(O)Nc1ccco1, COC(=O)Nc1ccco1 + O, -19.1
fluoro: O=C(O)N(F)c1ccco1, COC(=O)N(F)c1ccco1 + O, -19.1
hydroxymethyl: O=C(O)N(CO)c1ccco1, COC(=O)N(CO)c1ccco1 + O, -13.2
carbamoyl: NC(=O)N(C(=O)O)c1ccco1, COC(=O)N(C(N)=O)c1ccco1 + O, -12.6